Isomers, calculated (isolated molecules, 298.15 K):

**C15H27NO4S (±1.3 kJ/mol)**

isomer: enthalpy above the lowest of these (kJ/mol)
CO[C@@H]1COC[C@H]2CC[C@@H](CO[C@@H]3SCN[C@@H]3O)CC[C@@H]21: 0.0
CO[C@@H]1COC[C@H]2CC[C@@H](CO[C@H]3SCN[C@@H]3O)CC[C@@H]21: 2.2
CO[C@@H]1COC[C@@H]2CC[C@@H](CO[C@H]3SCN[C@@H]3O)CC[C@H]21: 2.3
CO[C@@H]1COC[C@@H]2CC[C@@H](CO[C@H]3SCN[C@@H]3O)CC[C@@H]21: 3.1

**C7H12O2 (±1.7 kJ/mol)**

COC(=O)CC1CCC1: 0.0
CCCC(=C=O)CCO: 47.0
CCC(=C=O)CCCO: 49.1
CC(C)C(=O)C[C@@H]1CO1: 64.0
C=C(C)CC(=O)COC: 64.3

**C7H13NO2 (±0.8 kJ/mol)**

CN(C)/C=C/[C@@H](C=O)CO: 0.0
CN(C)/C=C\[C@@H](C=O)CO: 17.4

**C11H17N3O2S (±1.1 kJ/mol)**

CC(C)[C@@H]1CNc2csnc2[C@H](C)[C@H]1[N+](=O)[O-]: 0.0
CC(C)[C@@H]1CNc2csnc2[C@@H](C)[C@H]1[N+](=O)[O-]: 4.9
CC(C)[C@@H]1CNc2csnc2[C@H](C)[C@@H]1[N+](=O)[O-]: 5.1
CC(C)[C@@H]1CNc2csnc2[C@@H](C)[C@@H]1[N+](=O)[O-]: 7.8

**C8H13NO (±0.8 kJ/mol)**

COC[C@H]1C=C[C@H](N)C=C1: 0.0
COC[C@H]1C=C[C@@H](N)C=C1: 0.4

**C6H6ClF3O (±0.9 kJ/mol)**

FC(F)(F)O/C(=C/Cl)C1CC1: 0.0
FC(F)(F)O/C(=C\Cl)C1CC1: 2.7

**C10H13NO (±2 kJ/mol)**

CC(=O)c1cncc(C(C)C)c1: 0.0
CCOC(=N)Cc1ccccc1: 18.3
C=C(C)COCc1ccncc1: 121.7
C=C(CC)N(O)c1ccccc1: 216.7
C=CC/C=C\O[C@@H](C=C)CC#N: 246.3

**C11H13F3N2 (±1.1 kJ/mol)**

C[C@@H]1C[C@H]1CCc1cnc(C(F)(F)F)cn1: 0.0
C[C@@H]1C[C@@H]1CCc1cnc(C(F)(F)F)cn1: 5.9